Computed bond dissociation enthalpies (gas phase, 298.15 K, machine-learned potential, ±0.02 eV):

Fc1ccc(S)nn1

bond	radicals formed	bond dissociation enthalpy (eV)
C-F	[F] + Sc1cc[c]nn1	5.427
C-S	Fc1cc[c]nn1 + [SH]	3.749
C-H	Fc1[c]cc(S)nn1 + [H]	4.920
C-H	Fc1c[c]c(S)nn1 + [H]	4.869
S-H	Fc1ccc([S])nn1 + [H]	3.766

N#Cc1ccc(F)nn1

bond	radicals formed	bond dissociation enthalpy (eV)
C-C	[C]#N + Fc1cc[c]nn1	5.460
C-F	N#Cc1cc[c]nn1 + [F]	5.451
C-H	N#Cc1[c]cc(F)nn1 + [H]	4.927
C-H	N#Cc1c[c]c(F)nn1 + [H]	4.949